## Conformers of NCCC[C@@H](Cl)[C@H]1CO1 (calculated, gas phase, atoms numbered as in the SMILES, hydrogens last, ±0.4 kJ/mol)

conformer  shape                                                                                        ΔE (kJ/mol)
1          H10-N1-C2-C3 -178°; N1-C2-C3-C4 63°; C2-C3-C4-C5 -180°; C3-C4-C5-Cl6 70°; C4-C5-C7-C8 -22°   0.00
2          H10-N1-C2-C3 -60°; N1-C2-C3-C4 -66°; C2-C3-C4-C5 71°; C3-C4-C5-Cl6 59°; C4-C5-C7-C8 92°      0.55
3          H10-N1-C2-C3 178°; N1-C2-C3-C4 -178°; C2-C3-C4-C5 179°; C3-C4-C5-Cl6 71°; C4-C5-C7-C8 -22°   1.58
4          H10-N1-C2-C3 -176°; N1-C2-C3-C4 179°; C2-C3-C4-C5 -175°; C3-C4-C5-Cl6 174°; C4-C5-C7-C8 95°  3.21
5          H10-N1-C2-C3 59°; N1-C2-C3-C4 179°; C2-C3-C4-C5 -176°; C3-C4-C5-Cl6 174°; C4-C5-C7-C8 95°    3.89